Reaction enthalpies from bond strengths (calculated, isolated molecules, 298.15 K, bond dissociation enthalpies in kJ/mol, ±2 kJ/mol)

N#Cc1ccnc(Br)n1 + hydrogen chloride, Cl -> N#Cc1ccnc(Cl)n1 + hydrogen bromide, Br; broken C-Br in N#Cc1ccnc(Br)n1 324, Cl-H in hydrogen chloride, Cl 431; formed C-Cl in N#Cc1ccnc(Cl)n1 390, Br-H in hydrogen bromide, Br 365; ΔH 755 - 755 = 0 kJ/mol

N#Cc1ccnc(C(F)(F)F)n1 + hydrogen chloride, Cl -> N#Cc1nc(C(F)(F)F)ncc1Cl + hydrogen, [H][H]; broken C-H in N#Cc1ccnc(C(F)(F)F)n1 488, Cl-H in hydrogen chloride, Cl 431; formed C-Cl in N#Cc1nc(C(F)(F)F)ncc1Cl 404, H-H in hydrogen, [H][H] 435; ΔH 919 - 839 = 80 kJ/mol

N#Cc1ccnc(Cc2ccccc2)n1 + ammonia, N -> N#Cc1ccnc(N)n1 + toluene, Cc1ccccc1; broken C-C in N#Cc1ccnc(Cc2ccccc2)n1 383, N-H in ammonia, N 449; formed C-N in N#Cc1ccnc(N)n1 475, C-H in toluene, Cc1ccccc1 375; ΔH 832 - 850 = -18 kJ/mol

N#Cc1ccnc(Cl)n1 + chloromethane, CCl -> Cc1nccc(C#N)n1 + chlorine, ClCl; broken C-Cl in N#Cc1ccnc(Cl)n1 390, C-Cl in chloromethane, CCl 350; formed C-C in Cc1nccc(C#N)n1 436, Cl-Cl in chlorine, ClCl 242; ΔH 740 - 678 = 62 kJ/mol

N#Cc1nccc([N+](=O)[O-])n1 + ammonia, N -> N#CN + O=[N+]([O-])c1ccncn1; broken C-C in N#Cc1nccc([N+](=O)[O-])n1 518, N-H in ammonia, N 449; formed C-N in N#CN 489, C-H in O=[N+]([O-])c1ccncn1 462; ΔH 967 - 951 = 16 kJ/mol